# Calculated bond lengths and angles (isolated molecules, atoms numbered as in the SMILES, hydrogens last)

## CN[C@]1(Cl)c2nnn([Si](C)(C)C)c2O[C@H](OC)[C@H]1C

bond,length (Å)
C1-N2,1.460
N2-C3,1.399
C3-Cl4,1.930
C3-C5,1.480
C5:N6,1.364
N6:N7,1.295
N7:N8,1.380
N8-Si9,1.790
Si9-C10,1.855
Si9-C11,1.847
Si9-C12,1.856
N8:C13,1.345
C13-O14,1.337
O14-C15,1.457
C15-O16,1.371
O16-C17,1.420
C15-C18,1.527
C18-C19,1.522
C18-C3,1.544
C13:C5,1.366

angle,value (degrees)
C1-N2-C3,118.3
N2-C3-Cl4,110.5
N2-C3-C5,115.7
N2-C3-C18,110.9
Cl4-C3-C5,105.5
Cl4-C3-C18,106.4
C5-C3-C18,107.3
C3-C5-N6,131.3
C3-C5-C13,121.3
N6-C5-C13,107.4
C5-N6-N7,109.2
N6-N7-N8,108.6
N7-N8-Si9,122.3
N7-N8-C13,107.6

## CN[C@]1(Cl)c2nnn([Si](C)(C)C)c2O[C@H](OC)[C@@H]1C

bond,length (Å)
C1-N2,1.451
N2-C3,1.396
C3-Cl4,1.930
C3-C5,1.472
C5:N6,1.358
N6:N7,1.296
N7:N8,1.383
N8-Si9,1.790
Si9-C10,1.855
Si9-C11,1.856
Si9-C12,1.847
N8:C13,1.347
C13-O14,1.338
O14-C15,1.466
C15-O16,1.370
O16-C17,1.421
C15-C18,1.529
C18-C19,1.525
C18-C3,1.543
C13:C5,1.364

angle,value (degrees)
C1-N2-C3,118.1
N2-C3-Cl4,110.7
N2-C3-C5,111.9
N2-C3-C18,114.8
Cl4-C3-C5,106.5
Cl4-C3-C18,104.9
C5-C3-C18,107.6
C3-C5-N6,129.2
C3-C5-C13,122.6
N6-C5-C13,108.1
C5-N6-N7,108.9
N6-N7-N8,108.6
N7-N8-Si9,121.9
N7-N8-C13,107.6

## CN[C@]1(Cl)c2nnn([Si](C)(C)C)c2O[C@@H](OC)[C@H]1C

bond,length (Å)
C1-N2,1.457
N2-C3,1.426
C3-Cl4,1.852
C3-C5,1.486
C5:N6,1.359
N6:N7,1.296
N7:N8,1.382
N8-Si9,1.791
Si9-C10,1.855
Si9-C11,1.853
Si9-C12,1.851
N8:C13,1.348
C13-O14,1.338
O14-C15,1.461
C15-O16,1.370
O16-C17,1.421
C15-C18,1.530
C18-C19,1.523
C18-C3,1.547
C13:C5,1.367

angle,value (degrees)
C1-N2-C3,118.0
N2-C3-Cl4,111.2
N2-C3-C5,109.7
N2-C3-C18,111.7
Cl4-C3-C5,108.2
Cl4-C3-C18,109.1
C5-C3-C18,106.7
C3-C5-N6,129.6
C3-C5-C13,122.3
N6-C5-C13,108.0
C5-N6-N7,108.8
N6-N7-N8,108.8
N7-N8-Si9,117.8
N7-N8-C13,107.5

## C#C[C@]1(O)C[C@]2(N(C)C[C@H](O)C=O)SCSC[C@@]2(NC=O)O1

bond,length (Å)
C1#C2,1.204
C2-C3,1.471
C3-O4,1.398
C3-C5,1.545
C5-C6,1.537
C6-N7,1.469
N7-C8,1.459
N7-C9,1.463
C9-C10,1.528
C10-O11,1.401
C10-C12,1.508
C12=O13,1.208
C6-S14,1.832
S14-C15,1.817
C15-S16,1.801
S16-C17,1.812
C17-C18,1.522
C18-N19,1.456
N19-C20,1.364
C20=O21,1.211
C18-O22,1.417
O22-C3,1.433
C18-C6,1.559

angle,value (degrees)
C1-C2-C3,178.1
C2-C3-O4,110.1
C2-C3-C5,113.6
C2-C3-O22,109.4
O4-C3-C5,108.5
O4-C3-O22,108.7
C5-C3-O22,106.4
C3-C5-C6,103.2
C5-C6-N7,114.9
C5-C6-S14,113.1
C5-C6-C18,99.0
N7-C6-S14,106.9
N7-C6-C18,114.1
S14-C6-C18,108.8

## C#C[C@]1(O)C[C@]2(N(C)C[C@@H](O)C=O)SCSC[C@]2(NC=O)O1

bond,length (Å)
C1#C2,1.204
C2-C3,1.465
C3-O4,1.414
C3-C5,1.532
C5-C6,1.535
C6-N7,1.450
N7-C8,1.460
N7-C9,1.458
C9-C10,1.526
C10-O11,1.404
C10-C12,1.521
C12=O13,1.207
C6-S14,1.856
S14-C15,1.807
C15-S16,1.793
S16-C17,1.798
C17-C18,1.526
C18-N19,1.469
N19-C20,1.342
C20=O21,1.222
C18-O22,1.408
O22-C3,1.417
C18-C6,1.575

angle,value (degrees)
C1-C2-C3,177.6
C2-C3-O4,110.1
C2-C3-C5,115.6
C2-C3-O22,107.9
O4-C3-C5,106.8
O4-C3-O22,110.1
C5-C3-O22,106.2
C3-C5-C6,105.2
C5-C6-N7,111.3
C5-C6-S14,103.5
C5-C6-C18,99.0
N7-C6-S14,115.2
N7-C6-C18,114.8
S14-C6-C18,111.2

## C#C[C@]1(O)C[C@@]2(N(C)C[C@H](O)C=O)SCSC[C@]2(NC=O)O1

bond,length (Å)
C1#C2,1.204
C2-C3,1.472
C3-O4,1.398
C3-C5,1.547
C5-C6,1.539
C6-N7,1.475
N7-C8,1.466
N7-C9,1.467
C9-C10,1.529
C10-O11,1.403
C10-C12,1.512
C12=O13,1.208
C6-S14,1.825
S14-C15,1.816
C15-S16,1.806
S16-C17,1.813
C17-C18,1.519
C18-N19,1.449
N19-C20,1.357
C20=O21,1.213
C18-O22,1.419
O22-C3,1.430
C18-C6,1.562

angle,value (degrees)
C1-C2-C3,177.8
C2-C3-O4,109.8
C2-C3-C5,114.7
C2-C3-O22,106.9
O4-C3-C5,107.6
O4-C3-O22,111.6
C5-C3-O22,106.3
C3-C5-C6,104.1
C5-C6-N7,115.1
C5-C6-S14,113.1
C5-C6-C18,99.9
N7-C6-S14,107.3
N7-C6-C18,112.9
S14-C6-C18,108.4